Calculated deprotonation enthalpies of N#CCCC(=O)CO (gas phase, 298.15 K, ±0.5 kcal/mol)

ion formed: atom, deprotonation enthalpy (kcal/mol)
- N#CC[CH-]C(=O)CO: C, 344.6
- N#CCCC(=O)[CH-]O: C, 348.9
- N#CCCC(=O)C[O-]: O, 356.4
- N#C[CH-]CC(=O)CO: C, 359.2